**Calculated electron affinities of radicals (gas phase, 298.15 K, from a machine-learned potential, ±0.02 eV)**

| radical | anion | electron affinity (eV) |
| --- | --- | --- |
| [NH]CC1C=CC(C(F)F)C=C1 | [NH-]CC1C=CC(C(F)F)C=C1 | 1.184 |
| CCC1(C#N)CC[N]C1 | CCC1(C#N)CC[N-]C1 | 1.296 |
| CS(=O)N[CH]C(=O)O | CS(=O)N[CH-]C(=O)O | 1.972 |
| CC(=O)O[C]1CCC([SiH3])C1=O | CC(=O)O[C-]1CCC([SiH3])C1=O | 2.214 |
| [CH2]C(=O)OC1CCC([SiH3])C1=O | [CH2-]C(=O)OC1CCC([SiH3])C1=O | 2.226 |
| CC(=O)OC1CC[C]([SiH3])C1=O | CC(=O)OC1CC[C-]([SiH3])C1=O | 2.518 |
| NC(=O)[C]1NC(=O)NC1=O | NC(=O)[c-]1[nH]c(=O)[nH]c1=O | 2.543 |
| [CH2]S(=O)NCC(=O)O | [CH2-]S(=O)NCC(=O)O | 2.642 |
| N#Cc1c[nH]c([O])n1 | N#Cc1c[nH]c([O-])n1 | 2.896 |
| CS(=O)[N]CC(=O)O | CS(=O)[N-]CC(=O)O | 3.022 |
| [O]c1cccc(C(=O)C[N+](=O)[O-])c1 | O=C(C[N+](=O)[O-])c1cccc([O-])c1 | 3.081 |
| N#CC1=C[N]C(O)=N1 | N#Cc1c[n-]c(O)n1 | 3.252 |
| [NH]C(=O)C1NC(=O)NC1=O | [NH-]C(=O)C1NC(=O)NC1=O | 3.643 |
| NC(=O)C1[N]C(=O)NC1=O | NC(=O)C1[N-]C(=O)NC1=O | 3.703 |
| CS(=O)NCC([O])=O | CS(=O)NCC(=O)[O-] | 4.066 |
| NC(=O)C1NC(=O)[N]C1=O | NC(=O)C1NC(=O)[N-]C1=O | 4.450 |